## Geometry (calculated, isolated molecules, Å, at the energy minimum)

43
C15H20FN7
C 1.32 0.55 -1.51
N 0.33 0.16 5.20
H -1.92 -1.51 0.58
C -0.87 -1.18 -3.69
C -0.99 -1.46 0.02
N 2.07 -1.91 1.69
C -0.78 1.36 -4.19
H -1.06 1.74 -2.07
H -0.93 0.08 3.49
H 1.56 -0.80 -3.17
C -0.86 1.28 6.52
F -1.23 1.91 7.61
N 0.13 -1.05 2.16
H -2.19 -1.42 -1.65
H 2.16 -0.50 5.77
H 0.11 1.16 -4.79
C 1.08 1.78 -2.39
H -0.47 3.10 -2.99
H -2.59 1.57 5.12
N 1.94 -1.12 3.86
H -0.06 -1.35 -4.40
H 0.69 0.61 -0.62
H 1.74 1.74 -3.26
C -1.61 1.17 5.33
H -1.55 -2.03 -3.77
C 0.18 -1.52 0.87
H 1.40 2.64 -1.81
H 2.35 0.57 -1.16
C -1.16 -1.36 -1.32
H -2.44 0.26 -3.38
H 3.01 -2.25 1.77
N 0.30 0.68 6.47
N -0.30 -1.17 -2.36
C 1.10 -0.80 -2.18
C -1.62 0.09 -4.09
C 1.51 -0.52 4.90
H 1.59 -1.57 -1.58
H -1.36 2.08 -4.75
C -0.81 0.44 4.50
H -2.08 -0.10 -5.06
C -0.36 2.02 -2.86
C 1.33 -1.31 2.64
N 1.36 -2.07 0.55

Structure: Fc1ccn(/C=N\c2nc(/C=C\N3CCCCCCC3)n[nH]2)n1